# Bond strengths (calculated, isolated molecules, 298.15 K, some bonds left out, ±2 kJ/mol)

## CCNC(=O)CC(=O)O

| bond | radicals formed | bond dissociation enthalpy (kJ/mol) |
| --- | --- | --- |
| O-H | CCNC(=O)CC([O])=O + hydrogen atom, [H] | 466 |
| C-O | CCNC(=O)C[C]=O + hydroxyl radical, [OH] | 461 |
| N-H | CC[N]C(=O)CC(=O)O + hydrogen atom, [H] | 455 |
| C-H | [CH2]CNC(=O)CC(=O)O + hydrogen atom, [H] | 428 |
| C-N | CC[NH] + O=[C]CC(=O)O | 419 |
| C-N | ethyl radical, [CH2]C + [NH]C(=O)CC(=O)O | 412 |
| C-H | C[CH]NC(=O)CC(=O)O + hydrogen atom, [H] | 388 |
| C-H | CCNC(=O)[CH]C(=O)O + hydrogen atom, [H] | 388 |
| C-C | [CH2]C(=O)NCC + O=[C]O | 376 |
| C-C | methyl radical, [CH3] + [CH2]NC(=O)CC(=O)O | 354 |
| C-C | CCN[C]=O + [CH2]C(=O)O | 353 |

## CC1COC(Oc2cn(B(O)O)nn2)SC1

| bond | radicals formed | bond dissociation enthalpy (kJ/mol) |
| --- | --- | --- |
| B-O | CC1COC(Oc2cn([B]O)nn2)SC1 + hydroxyl radical, [OH] | 638 |
| C-H | CC1COC(Oc2[c]n(B(O)O)nn2)SC1 + hydrogen atom, [H] | 517 |
| O-H | CC1COC(Oc2cn(B([O])O)nn2)SC1 + hydrogen atom, [H] | 510 |
| B-N | CC1COC(OC2=C[N]N=N2)SC1 + O[B]O | 507 |
| C-H | [CH2]C1COC(Oc2cn(B(O)O)nn2)SC1 + hydrogen atom, [H] | 426 |
| C-H | CC1[CH]OC(Oc2cn(B(O)O)nn2)SC1 + hydrogen atom, [H] | 409 |
| C-H | C[C]1COC(Oc2cn(B(O)O)nn2)SC1 + hydrogen atom, [H] | 407 |
| C-H | CC1[CH]SC(Oc2cn(B(O)O)nn2)OC1 + hydrogen atom, [H] | 392 |
| C-H | CC1CO[C](Oc2cn(B(O)O)nn2)SC1 + hydrogen atom, [H] | 391 |
| C-C | methyl radical, [CH3] + OB(O)n1cc(OC2OC[CH]CS2)nn1 | 376 |
| C-O | CC1CO[CH]SC1 + [O]c1cn(B(O)O)nn1 | 256 |

## C#Cc1cc(F)oc1CC

| bond | radicals formed | bond dissociation enthalpy (kJ/mol) |
| --- | --- | --- |
| C-C | [C]#C + CCc1[c]cc(F)o1 | 616 |
| C-F | C#Cc1c[c]oc1CC + fluorine atom, [F] | 546 |
| C-H | [C]#Cc1cc(F)oc1CC + hydrogen atom, [H] | 533 |
| C-H | C#Cc1[c]c(F)oc1CC + hydrogen atom, [H] | 513 |
| C-C | C#Cc1[c]oc(F)c1 + ethyl radical, [CH2]C | 481 |
| C-H | C#Cc1cc(F)oc1C[CH2] + hydrogen atom, [H] | 430 |
| C-H | C#Cc1cc(F)oc1[CH]C + hydrogen atom, [H] | 343 |
| C-C | C#Cc1cc(F)oc1[CH2] + methyl radical, [CH3] | 303 |

## COc1ccc(CC(=O)OC(=O)CC2CO2)cc1

| bond | radicals formed | bond dissociation enthalpy (kJ/mol) |
| --- | --- | --- |
| C-H | COc1c[c]c(CC(=O)OC(=O)CC2CO2)cc1 + hydrogen atom, [H] | 473 |
| C-H | COc1[c]cc(CC(=O)OC(=O)CC2CO2)cc1 + hydrogen atom, [H] | 471 |
| C-H | COc1ccc(CC(=O)OC(=O)C[C]2CO2)cc1 + hydrogen atom, [H] | 434 |
| C-H | COc1ccc(CC(=O)OC(=O)CC2[CH]O2)cc1 + hydrogen atom, [H] | 433 |
| C-O | methoxy radical, C[O] + O=C(Cc1cc[c]cc1)OC(=O)CC1CO1 | 426 |
| C-C | COc1cc[c]cc1 + [CH2]C(=O)OC(=O)CC1CO1 | 417 |
| C-H | [CH2]Oc1ccc(CC(=O)OC(=O)CC2CO2)cc1 + hydrogen atom, [H] | 407 |
| C-H | COc1ccc(CC(=O)OC(=O)[CH]C2CO2)cc1 + hydrogen atom, [H] | 386 |
| C-C | [CH2]C(=O)OC(=O)Cc1ccc(OC)cc1 + [CH]1CO1 | 383 |
| C-O | COc1ccc(C[C]=O)cc1 + [O]C(=O)CC1CO1 | 383 |
| C-O | COc1ccc(CC([O])=O)cc1 + O=[C]CC1CO1 | 380 |
| C-C | COc1ccc(CC(=O)O[C]=O)cc1 + [CH2]C1CO1 | 367 |
| C-H | COc1ccc([CH]C(=O)OC(=O)CC2CO2)cc1 + hydrogen atom, [H] | 346 |
| C-C | [CH2]c1ccc(OC)cc1 + O=[C]OC(=O)CC1CO1 | 327 |
| C-O | methyl radical, [CH3] + [O]c1ccc(CC(=O)OC(=O)CC2CO2)cc1 | 269 |

## CN(C)CNC(=O)c1cccc(Br)c1

| bond | radicals formed | bond dissociation enthalpy (kJ/mol) |
| --- | --- | --- |
| C-H | CN(C)CNC(=O)c1cc[c]c(Br)c1 + hydrogen atom, [H] | 478 |
| C-H | CN(C)CNC(=O)c1c[c]cc(Br)c1 + hydrogen atom, [H] | 472 |
| C-H | CN(C)CNC(=O)c1[c]c(Br)ccc1 + hydrogen atom, [H] | 468 |
| C-H | CN(C)CNC(=O)c1[c]ccc(Br)c1 + hydrogen atom, [H] | 467 |
| N-H | CN(C)C[N]C(=O)c1cccc(Br)c1 + hydrogen atom, [H] | 445 |
| C-C | CN(C)CN[C]=O + Brc1c[c]ccc1 | 420 |
| C-N | CN(C)C[NH] + O=[C]c1cccc(Br)c1 | 407 |
| C-H | CN(C)[CH]NC(=O)c1cccc(Br)c1 + hydrogen atom, [H] | 387 |
| C-H | [CH2]N(C)CNC(=O)c1cccc(Br)c1 + hydrogen atom, [H] | 385 |
| C-N | [CH2]N(C)C + [NH]C(=O)c1cccc(Br)c1 | 374 |
| C-Br | CN(C)CNC(=O)c1c[c]ccc1 + bromine atom, [Br] | 343 |
| C-N | methyl radical, [CH3] + C[N]CNC(=O)c1cccc(Br)c1 | 333 |
| C-N | C[N]C + [CH2]NC(=O)c1cccc(Br)c1 | 317 |

## C=CC1CCCC(C)C1

| bond | radicals formed | bond dissociation enthalpy (kJ/mol) |
| --- | --- | --- |
| C-H | [CH]=CC1CCCC(C)C1 + hydrogen atom, [H] | 464 |
| C-H | C=[C]C1CCCC(C)C1 + hydrogen atom, [H] | 451 |
| C-H | [CH2]C1CCCC(C=C)C1 + hydrogen atom, [H] | 427 |
| C-C | vinyl radical, [CH]=C + CC1C[CH]CCC1 | 418 |
| C-H | C=CC1[CH]C(C)CCC1 + hydrogen atom, [H] | 417 |
| C-H | C=CC1[CH]CCC(C)C1 + hydrogen atom, [H] | 416 |
| C-H | C=CC1CC[CH]C(C)C1 + hydrogen atom, [H] | 416 |
| C-H | C=CC1C[CH]CC(C)C1 + hydrogen atom, [H] | 414 |
| C-H | C=CC1CCC[C](C)C1 + hydrogen atom, [H] | 407 |
| C-C | C=CC1C[CH]CCC1 + methyl radical, [CH3] | 373 |
| C-H | C=C[C]1CCCC(C)C1 + hydrogen atom, [H] | 350 |

## O=C(O)c1ccnnn1

| bond | radicals formed | bond dissociation enthalpy (kJ/mol) |
| --- | --- | --- |
| C-H | O=C(O)c1[c]cnnn1 + hydrogen atom, [H] | 480 |
| O-H | [O]C(=O)c1ccnnn1 + hydrogen atom, [H] | 478 |
| C-O | O=[C]c1ccnnn1 + hydroxyl radical, [OH] | 474 |
| C-H | O=C(O)c1c[c]nnn1 + hydrogen atom, [H] | 457 |
| C-C | O=[C]O + [c]1ccnnn1 | 417 |

## COCN1CCN=N1

| bond | radicals formed | bond dissociation enthalpy (kJ/mol) |
| --- | --- | --- |
| C-H | [CH2]OCN1CCN=N1 + hydrogen atom, [H] | 404 |
| C-H | CO[CH]N1CCN=N1 + hydrogen atom, [H] | 399 |
| C-H | COCN1[CH]CN=N1 + hydrogen atom, [H] | 380 |
| C-O | methyl radical, [CH3] + [O]CN1CCN=N1 | 354 |
| C-O | methoxy radical, C[O] + [CH2]N1CCN=N1 | 345 |
| C-H | COCN1C[CH]N=N1 + hydrogen atom, [H] | 343 |
| C-N | [CH2]OC + C1CN=N[N]1 | 332 |